**Computed geometry (isolated molecules, Å, at the energy minimum)**

36
C10H19BrO4SSi
H 2.69 1.44 1.53
C -1.71 1.01 -1.40
H -1.18 -1.89 1.27
C -1.85 -1.25 0.68
C 0.82 0.04 0.12
H -3.79 -1.71 2.89
Br 1.88 -2.42 1.19
C 2.00 -0.92 -0.07
O 1.88 2.93 -1.96
H 3.94 -0.51 0.88
C 3.29 -0.10 0.11
C -3.06 -0.96 3.19
H 0.60 0.08 1.19
O -1.51 0.85 2.16
O 1.45 0.81 -2.53
H -3.52 -0.23 3.85
H -0.12 -2.69 -1.54
C 1.42 1.42 -0.20
H -2.19 -1.40 3.65
H -2.66 -1.85 0.28
H -1.78 1.82 -0.68
H -2.73 0.73 -1.67
S -2.56 -0.05 1.75
H 3.84 -0.10 -0.83
Si -0.81 -0.46 -0.71
O -3.74 0.48 1.13
C 2.82 1.32 0.45
H 1.98 2.98 -2.92
H -1.22 1.38 -2.30
H 1.98 -1.41 -1.04
H 0.84 2.23 0.23
H -1.54 -2.09 -2.39
H 0.05 -1.44 -2.79
C 1.57 1.65 -1.67
C -0.58 -1.80 -1.97
H 3.50 2.10 0.11

Structure: C[Si](C)(CS(C)(=O)=O)[C@@H]1[C@H](C(=O)O)CC[C@H]1Br